Computed conformers of O=C(Oc1ccccc1)[C@@H]1CC[C@@H]2CNCCC[C@@]23CCOC[C@@H]13 (gas phase, atoms numbered as in the SMILES, hydrogens last, ±0.004 eV)

conformer: shape | energy above the lowest (eV)
1: O1-C2-O3-C4 0°; C2-O3-C4-C5 124°; O1-C2-C10-C11 94°; C2 on C10 equatorial; C14 on C13 axial; C18 on C19 equatorial; C20 on C19 axial; C23 on C24 equatorial; C18 on C19 axial; C13 on C19 equatorial; C10 on C24 axial | 0.000
2: O1-C2-O3-C4 2°; C2-O3-C4-C5 86°; O1-C2-C10-C11 90°; C2 on C10 equatorial; C14 on C13 axial; C18 on C19 equatorial; C20 on C19 axial; C23 on C24 equatorial; C18 on C19 axial; C13 on C19 equatorial; C10 on C24 axial | 0.005
3: O1-C2-O3-C4 0°; C2-O3-C4-C5 61°; O1-C2-C10-C11 -104°; C2 on C10 equatorial; C14 on C13 axial; C18 on C19 equatorial; C20 on C19 axial; C23 on C24 equatorial; C18 on C19 axial; C13 on C19 equatorial; C10 on C24 axial | 0.049
4: O1-C2-O3-C4 -2°; C2-O3-C4-C5 114°; O1-C2-C10-C11 78° | 0.198
5: O1-C2-O3-C4 1°; C2-O3-C4-C5 99°; O1-C2-C10-C11 -105° | 0.236